Bond dissociation enthalpies of CCC1OC1C(=O)OC (calculated, gas phase, 298.15 K, ±0.5 kcal/mol):

bond	radicals formed	bond dissociation enthalpy (kcal/mol)
C-C	methyl radical ([CH3]) + [CH2]C1OC1C(=O)OC	87.9
C-O	CCC1OC1C([O])=O + methyl radical ([CH3])	88.6
C-C	ethyl radical ([CH2]C) + COC(=O)C1[CH]O1	96.5
C-C	CCC1[CH]O1 + CO[C]=O	96.6
C-H	C[CH]C1OC1C(=O)OC + hydrogen atom ([H])	97.3
C-H	[CH2]OC(=O)C1OC1CC + hydrogen atom ([H])	99.5
C-O	CCC1OC1[C]=O + methoxy radical (C[O])	100.2
C-H	CCC1O[C]1C(=O)OC + hydrogen atom ([H])	100.7
C-H	[CH2]CC1OC1C(=O)OC + hydrogen atom ([H])	102.0
C-H	CC[C]1OC1C(=O)OC + hydrogen atom ([H])	102.4